## Computed conformers of CSC(=O)CS (gas phase, atoms numbered as in the SMILES, hydrogens last, ±0.004 eV)

| conformer | shape | relative energy (eV) |
| --- | --- | --- |
| 1 | C1-S2-C3-O4 -1°; S2-C3-C5-S6 -114°; C3-C5-S6-H12 -55° | 0.000 |
| 2 | C1-S2-C3-O4 -3°; S2-C3-C5-S6 -88°; C3-C5-S6-H12 67° | 0.026 |
| 3 | C1-S2-C3-O4 -1°; S2-C3-C5-S6 180°; C3-C5-S6-H12 179° | 0.080 |